**Conformers, computed (gas phase, atoms numbered as in the SMILES, hydrogens last, from a machine-learned potential, ±0.1 kcal/mol)**

NNc1cccc(S)c1

conformer: shape, energy above the lowest (kcal/mol)
- 1: H10-N1-N2-C3 -83°; N1-N2-C3-C4 -159°; C6-C7-S8-H16 -1°, 0.00
- 2: H10-N1-N2-C3 -34°; N1-N2-C3-C4 -26°; C6-C7-S8-H16 3°, 0.14
- 3: H10-N1-N2-C3 -35°; N1-N2-C3-C4 158°; C6-C7-S8-H16 178°, 0.21
- 4: H10-N1-N2-C3 -34°; N1-N2-C3-C4 -25°; C6-C7-S8-H16 -177°, 0.23
- 5: H10-N1-N2-C3 149°; N1-N2-C3-C4 159°; C6-C7-S8-H16 177°, 0.95

CC(C)[C@]1([N+](=O)[O-])C[C@H](S(N)(=O)=O)CC[C@@H]1C#N

- 1: C1-C2-C4-N5 -74°; C2-C4-N5-O6 -95°; C8-C9-S10-N11 -63°; C9-S10-N11-H29 120°; C2 on C4 equatorial; N5 on C4 axial; S10 on C9 equatorial; C17 on C16 axial, 0.00
- 2: C1-C2-C4-N5 -73°; C2-C4-N5-O6 -95°; C8-C9-S10-N11 173°; C9-S10-N11-H29 121°; C2 on C4 equatorial; N5 on C4 axial; S10 on C9 equatorial; C17 on C16 axial, 0.35
- 3: C1-C2-C4-N5 158°; C2-C4-N5-O6 95°; C8-C9-S10-N11 62°; C9-S10-N11-H29 110°; C2 on C4 equatorial; N5 on C4 axial; S10 on C9 equatorial; C17 on C16 axial, 1.77
- 4: C1-C2-C4-N5 159°; C2-C4-N5-O6 -83°; C8-C9-S10-N11 176°; C9-S10-N11-H29 -114°; C2 on C4 equatorial; N5 on C4 axial; S10 on C9 equatorial; C17 on C16 axial, 2.02
- 5: C1-C2-C4-N5 39°; C2-C4-N5-O6 -104°; C8-C9-S10-N11 62°; C9-S10-N11-H29 -125°; C2 on C4 equatorial; N5 on C4 axial; S10 on C9 equatorial; C17 on C16 axial, 2.16